Enthalpies of isomers (calculated, gas phase, 298.15 K):

**C11H19NOS (±1 kJ/mol)**

| isomer | relative enthalpy (kJ/mol) |
| --- | --- |
| C1CC[C@@]23NCSC[C@H]2OCC[C@@H]3C1 | 51 |
| C1CC[C@@]23NCSC[C@@H]2OCC[C@H]3C1 | 22 |
| C1CC[C@@]23NCSC[C@@H]2OCC[C@@H]3C1 | 1 |
| C1CC[C@@]23NCSC[C@H]2OCC[C@H]3C1 | 0 |

**C12H17N3O3S2 (±1.3 kJ/mol)**

| isomer | relative enthalpy (kJ/mol) |
| --- | --- |
| COC(=O)[C@@]12S[C@@](N)(Cc3ccc[nH]3)O[C@H]1SC[C@@H]2N | 63 |
| COC(=O)[C@@]12S[C@@](N)(Cc3ccc[nH]3)O[C@H]1SC[C@H]2N | 61 |
| COC(=O)[C@@]12S[C@](N)(Cc3ccc[nH]3)O[C@@H]1SC[C@@H]2N | 5 |
| COC(=O)[C@@]12S[C@](N)(Cc3ccc[nH]3)O[C@@H]1SC[C@H]2N | 0 |

**C2H4BrNOS (±0.7 kJ/mol)**

| isomer | relative enthalpy (kJ/mol) |
| --- | --- |
| O/N=C(/Br)CS | 11 |
| O/N=C(\Br)CS | 0 |

**C16H28ClN5OS (±1.4 kJ/mol)**

| isomer | relative enthalpy (kJ/mol) |
| --- | --- |
| CNc1c(OC[C@@]2(NN)CCSCC[C@@H]2Cl)ncnc1C(C)(C)C | 1 |
| CNc1c(OC[C@@]2(NN)CCSCC[C@H]2Cl)ncnc1C(C)(C)C | 0 |

**C9H7N (±0.8 kJ/mol)**

| isomer | relative enthalpy (kJ/mol) |
| --- | --- |
| C#C[C@H]1C=C[C@@H](C#N)C=C1 | 1 |
| C#C[C@H]1C=C[C@H](C#N)C=C1 | 0 |

**C10H18ClN3O5 (±1.2 kJ/mol)**

| isomer | relative enthalpy (kJ/mol) |
| --- | --- |
| CO[C@@]1(C)O[C@@]1(Cl)N(C)CN(C[N+](=O)[O-])[C@H]1CCO1 | 10 |
| CO[C@@]1(C)O[C@]1(Cl)N(C)CN(C[N+](=O)[O-])[C@@H]1CCO1 | 9 |
| CO[C@@]1(C)O[C@]1(Cl)N(C)CN(C[N+](=O)[O-])[C@H]1CCO1 | 5 |
| CO[C@@]1(C)O[C@@]1(Cl)N(C)CN(C[N+](=O)[O-])[C@@H]1CCO1 | 0 |